## Deprotonation enthalpies, calculated (gas phase, 298.15 K, from a machine-learned potential, ±0.6 kcal/mol)

### C#Cc1ncon1

ion formed: atom | deprotonation enthalpy (kcal/mol)
- [C-]#Cc1ncon1: C | 361.6

### C#Cc1nn(C(N)=O)nc1NC1(OC(=O)c2ccccc2)CC1C

- C#Cc1nn(C(N)=O)nc1[N-]C1(OC(=O)c2ccccc2)CC1C: N | 344.1
- C#Cc1nn(C([NH-])=O)nc1NC1(OC(=O)c2ccccc2)CC1C: N | 345.0
- [C-]#Cc1nn(C(N)=O)nc1NC1(OC(=O)c2ccccc2)CC1C: C | 357.3